## Isomers (calculated, gas phase, 298.15 K, machine-learned potential, ±1 kJ/mol)

### C12H13NO4S

isomer: ΔH relative to the lowest isomer listed (kJ/mol)
C=C[C@H](O/C=C/[S@@](C)=O)c1ccc([N+](=O)[O-])cc1: 0
C=C[C@H](O/C=C/[S@](C)=O)c1ccc([N+](=O)[O-])cc1: 1
C=C[C@H](O/C=C\[S@](C)=O)c1ccc([N+](=O)[O-])cc1: 10
C=C[C@H](O/C=C\[S@@](C)=O)c1ccc([N+](=O)[O-])cc1: 10

### C6H7N3O2

O/N=C/c1cc(NO)ccn1: 0
O/N=C\c1cc(NO)ccn1: 3